Conformers (calculated, gas phase, atoms numbered as in the SMILES, hydrogens last, from a machine-learned potential, ±0.4 kJ/mol)

CO[C@@H]1[C@H](Oc2conc2Br)[C@@H]1C(=O)O:

conformer: shape | relative energy (kJ/mol)
1: C1-O2-C3-C4 -80°; C3-C4-O5-C6 -149°; C4-O5-C6-C7 14°; C4-C12-C13-O14 117°; C12-C13-O15-H23 -5°; hydrogen bond O15-H···O2 1.78 Å | 0.00
2: C1-O2-C3-C4 151°; C3-C4-O5-C6 81°; C4-O5-C6-C7 1°; C4-C12-C13-O14 166°; C12-C13-O15-H23 5° | 8.08
3: C1-O2-C3-C4 -90°; C3-C4-O5-C6 101°; C4-O5-C6-C7 -1°; C4-C12-C13-O14 115°; C12-C13-O15-H23 -3°; hydrogen bond O15-H···O2 1.78 Å | 11.97
4: C1-O2-C3-C4 150°; C3-C4-O5-C6 79°; C4-O5-C6-C7 -6°; C4-C12-C13-O14 -51°; C12-C13-O15-H23 -180° | 13.56

CO[C@@H]1[C@@H](Oc2ncc([Si](C)(C)C)[nH]2)O[C@@H]2CCC[C@@H]12:

1: C1-O2-C3-C4 -74°; C3-C4-O5-C6 -172°; C4-O5-C6-N7 146°; C8-C9-Si10-C11 14°; hydrogen bond N14-H···O15 2.14 Å | 0.00
2: C1-O2-C3-C4 -71°; C3-C4-O5-C6 -161°; C4-O5-C6-N7 29°; C8-C9-Si10-C11 127° | 0.95
3: C1-O2-C3-C4 -71°; C3-C4-O5-C6 -165°; C4-O5-C6-N7 19°; C8-C9-Si10-C11 -11° | 0.97
4: C1-O2-C3-C4 -173°; C3-C4-O5-C6 -171°; C4-O5-C6-N7 142°; C8-C9-Si10-C11 -5°; hydrogen bond N14-H···O15 2.15 Å | 3.04
5: C1-O2-C3-C4 -174°; C3-C4-O5-C6 65°; C4-O5-C6-N7 -16°; C8-C9-Si10-C11 3° | 3.55

CO[C@@H]1[C@@H](Oc2ncc([Si](C)(C)C)[nH]2)O[C@@H]2CCC[C@H]12:

1: C1-O2-C3-C4 -85°; C3-C4-O5-C6 -84°; C4-O5-C6-N7 5°; C8-C9-Si10-C11 121° | 0.00
2: C1-O2-C3-C4 -82°; C3-C4-O5-C6 -177°; C4-O5-C6-N7 149°; C8-C9-Si10-C11 7°; hydrogen bond N14-H···O15 2.13 Å | 6.21
3: C1-O2-C3-C4 -83°; C3-C4-O5-C6 -177°; C4-O5-C6-N7 149°; C8-C9-Si10-C11 116°; hydrogen bond N14-H···O15 2.14 Å | 6.30
4: C1-O2-C3-C4 -84°; C3-C4-O5-C6 -83°; C4-O5-C6-N7 2°; C8-C9-Si10-C11 -115° | 7.98

CO[C@@H]1[C@@H](Oc2ncc([Si](C)(C)C)[nH]2)O[C@H]2CCC[C@H]12:

1: C1-O2-C3-C4 -84°; C3-C4-O5-C6 -83°; C4-O5-C6-N7 2°; C8-C9-Si10-C11 0° | 0.00
2: C1-O2-C3-C4 -82°; C3-C4-O5-C6 -174°; C4-O5-C6-N7 147°; C8-C9-Si10-C11 122°; hydrogen bond N14-H···O15 2.09 Å | 5.32
3: C1-O2-C3-C4 -83°; C3-C4-O5-C6 -173°; C4-O5-C6-N7 139°; C8-C9-Si10-C11 112°; hydrogen bond N14-H···O15 2.12 Å | 5.59
4: C1-O2-C3-C4 -156°; C3-C4-O5-C6 -81°; C4-O5-C6-N7 11°; C8-C9-Si10-C11 11° | 6.32

CO[C@@H]1[C@@H]([P@@](CN)[C@H](O)OC)[C@@H]1S(=O)(=O)Nc1ccncn1:

1: C1-O2-C3-C4 -80°; C3-C4-P5-C6 162°; C4-P5-C6-N7 176°; P5-C6-N7-H30 -71°; C4-P5-C8-O9 -169° | 0.00
2: C1-O2-C3-C4 169°; C3-C4-P5-C6 -92°; C4-P5-C6-N7 46°; P5-C6-N7-H30 -52°; C4-P5-C8-O9 -175° | 0.79
3: C1-O2-C3-C4 -79°; C3-C4-P5-C6 154°; C4-P5-C6-N7 63°; P5-C6-N7-H30 177°; C4-P5-C8-O9 -146°; hydrogen bond O9-H···N7 2.14 Å | 2.15
4: C1-O2-C3-C4 174°; C3-C4-P5-C6 161°; C4-P5-C6-N7 -77°; P5-C6-N7-H30 -51°; C4-P5-C8-O9 62° | 2.77
5: C1-O2-C3-C4 174°; C3-C4-P5-C6 -87°; C4-P5-C6-N7 -177°; P5-C6-N7-H30 -53°; C4-P5-C8-O9 -172° | 24.33